Calculated bond dissociation enthalpy by substituent (isolated molecules, 298.15 K, from a machine-learned potential, ±0.02 eV)

| substituent | molecule | product | bond dissociation enthalpy (eV) |
| --- | --- | --- | --- |
| aminomethyl | NCCC(O)CC(=O)O | NCC[C](O)CC(=O)O + [H] | 4.059 |
| hydroxymethyl | O=C(O)CC(O)CCO | O=C(O)C[C](O)CCO + [H] | 4.073 |
| acetamido | CC(=O)NCC(O)CC(=O)O | CC(=O)NC[C](O)CC(=O)O + [H] | 4.081 |
| fluoro | O=C(O)CC(O)CF | O=C(O)C[C](O)CF + [H] | 4.113 |
| amino | NCC(O)CC(=O)O | NC[C](O)CC(=O)O + [H] | 4.114 |